# Computed enthalpies of homolysis (gas phase, 298.15 K, ±2 kJ/mol)

## C#CCOC(=O)NCCC

bond: radicals formed, enthalpy of homolysis (kJ/mol)
C-H: [C]#CCOC(=O)NCCC + hydrogen atom ([H]), 558.1
C-C: [C]#C + [CH2]OC(=O)NCCC, 505.7
N-H: C#CCOC(=O)[N]CCC + hydrogen atom ([H]), 451.0
C-N: C#CCO[C]=O + CCC[NH], 428.4
C-H: C#CCOC(=O)NCC[CH2] + hydrogen atom ([H]), 425.0
C-O: C#CC[O] + CCCN[C]=O, 415.6
C-H: C#CCOC(=O)NC[CH]C + hydrogen atom ([H]), 415.1
C-N: C#CCOC([NH])=O + [CH2]CC, 406.4
C-H: C#CCOC(=O)N[CH]CC + hydrogen atom ([H]), 394.0
C-C: C#CCOC(=O)NC[CH2] + methyl radical ([CH3]), 378.5
C-H: C#C[CH]OC(=O)NCCC + hydrogen atom ([H]), 363.2
C-C: C#CCOC(=O)N[CH2] + ethyl radical ([CH2]C), 349.2
C-O: C#C[CH2] + CCCNC([O])=O, 310.9

## COc1ccc(C=CO[Si](C)(C)C)cc1

C-C: COc1cc[c]cc1 + [CH]=CO[Si](C)(C)C, 497.0
C-H: COc1c[c]c(C=CO[Si](C)(C)C)cc1 + hydrogen atom ([H]), 470.4
C-H: COc1[c]cc(C=CO[Si](C)(C)C)cc1 + hydrogen atom ([H]), 470.3
C-O: [CH]=Cc1ccc(OC)cc1 + C[Si](C)(C)[O], 463.3
C-H: COc1ccc([C]=CO[Si](C)(C)C)cc1 + hydrogen atom ([H]), 449.1
C-H: COc1ccc(C=[C]O[Si](C)(C)C)cc1 + hydrogen atom ([H]), 446.9
C-O: methoxy radical (C[O]) + C[Si](C)(C)OC=Cc1cc[c]cc1, 425.9
C-H: [CH2][Si](C)(C)OC=Cc1ccc(OC)cc1 + hydrogen atom ([H]), 423.9
C-H: [CH2]Oc1ccc(C=CO[Si](C)(C)C)cc1 + hydrogen atom ([H]), 407.3
C-Si: COc1ccc(C=CO[Si](C)C)cc1 + methyl radical ([CH3]), 395.3
O-Si: COc1ccc(C=C[O])cc1 + C[Si](C)C, 378.1
C-O: methyl radical ([CH3]) + C[Si](C)(C)OC=Cc1ccc([O])cc1, 250.4

## C#CCNC(=O)C(N)C(F)(F)F

C-H: [C]#CCNC(=O)C(N)C(F)(F)F + hydrogen atom ([H]), 559.2
C-F: C#CCNC(=O)C(N)[C](F)F + fluorine atom ([F]), 525.5
C-C: [C]#C + [CH2]NC(=O)C(N)C(F)(F)F, 483.9
N-H: C#CC[N]C(=O)C(N)C(F)(F)F + hydrogen atom ([H]), 459.7
N-H: C#CCNC(=O)C([NH])C(F)(F)F + hydrogen atom ([H]), 430.1
C-N: C#CC[NH] + NC([C]=O)C(F)(F)F, 414.3
C-N: C#CCNC(=O)[CH]C(F)(F)F + amino radical ([NH2]), 360.6
C-N: C#C[CH2] + [NH]C(=O)C(N)C(F)(F)F, 354.5
C-H: C#CCNC(=O)[C](N)C(F)(F)F + hydrogen atom ([H]), 345.7
C-H: C#C[CH]NC(=O)C(N)C(F)(F)F + hydrogen atom ([H]), 343.6
C-C: C#CCNC(=O)[CH]N + F[C](F)F, 342.4
C-C: C#CCN[C]=O + N[CH]C(F)(F)F, 328.7

## C=CC(SC=CC(C)(C)C)C1CC1

C-H: [CH]=CC(SC=CC(C)(C)C)C1CC1 + hydrogen atom ([H]), 466.0
C-H: C=CC(SC=CC(C)(C)C)C1[CH]C1 + hydrogen atom ([H]), 456.3
C-H: C=[C]C(SC=CC(C)(C)C)C1CC1 + hydrogen atom ([H]), 453.4
C-H: C=CC(SC=[C]C(C)(C)C)C1CC1 + hydrogen atom ([H]), 451.0
C-H: C=CC(SC=CC(C)(C)C)[C]1CC1 + hydrogen atom ([H]), 443.4
C-H: C=CC(S[C]=CC(C)(C)C)C1CC1 + hydrogen atom ([H]), 430.5
C-H: [CH2]C(C)(C)C=CSC(C=C)C1CC1 + hydrogen atom ([H]), 427.2
C-C: [CH]=CSC(C=C)C1CC1 + tert-butyl radical (C[C](C)C), 410.5
C-C: vinyl radical ([CH]=C) + CC(C)(C)C=CS[CH]C1CC1, 391.2
C-S: C=CC([S])C1CC1 + [CH]=CC(C)(C)C, 362.7
C-C: C=C[CH]SC=CC(C)(C)C + [CH]1CC1, 339.4
C-H: C=C[C](SC=CC(C)(C)C)C1CC1 + hydrogen atom ([H]), 336.6
C-C: C=CC(SC=C[C](C)C)C1CC1 + methyl radical ([CH3]), 295.9
C-S: C=C[CH]C1CC1 + CC(C)(C)C=C[S], 214.5

## C=CCC=CC

C-H: [CH]=CCC=CC + hydrogen atom ([H]), 465.1
C-H: C=CC[C]=CC + hydrogen atom ([H]), 455.3
C-H: C=CCC=[C]C + hydrogen atom ([H]), 453.1
C-H: C=[C]CC=CC + hydrogen atom ([H]), 451.5
C-C: [CH]=CCC=C + methyl radical ([CH3]), 425.3
C-H: [CH2]C=CCC=C + hydrogen atom ([H]), 365.0
C-C: allyl radical ([CH2]C=C) + [CH]=CC, 360.5
C-C: vinyl radical ([CH]=C) + [CH2]C=CC, 357.8
C-H: C=C[CH]C=CC + hydrogen atom ([H]), 318.1

## O=C(CCl)C(=O)c1ccccc1

C-H: O=C(CCl)C(=O)c1c[c]ccc1 + hydrogen atom ([H]), 472.8
C-H: O=C(CCl)C(=O)c1[c]cccc1 + hydrogen atom ([H]), 472.7
C-H: O=C(CCl)C(=O)c1cc[c]cc1 + hydrogen atom ([H]), 472.2
C-C: O=[C]C(=O)CCl + phenyl radical ([c]1ccccc1), 400.9
C-H: O=C([CH]Cl)C(=O)c1ccccc1 + hydrogen atom ([H]), 371.5
C-C: O=[C]C(=O)c1ccccc1 + [CH2]Cl, 322.2
C-Cl: [CH2]C(=O)C(=O)c1ccccc1 + chlorine atom ([Cl]), 311.6
C-C: O=[C]CCl + O=[C]c1ccccc1, 301.6